# Isomers (calculated, gas phase, 298.15 K)

## C11H13NOS (±0.2 kcal/mol)

| isomer | relative enthalpy (kcal/mol) |
| --- | --- |
| CSc1cccc(/C=C/CC(N)=O)c1 | 0.0 |
| CSc1cccc(/C=C\CC(N)=O)c1 | 0.6 |

## C14H14N2O2 (±0.8 kcal/mol)

| isomer | relative enthalpy (kcal/mol) |
| --- | --- |
| O=C(OC1CCCC1)c1ccc2ncncc2c1 | 0.0 |
| Cc1ccc([C@@H](Nc2ccncc2)C(=O)O)cc1 | 0.8 |
| COC(=O)c1cnccc1NCc1ccccc1 | 5.7 |
| O=C(COc1ccccc1)NCc1ccncc1 | 14.1 |
| C=C(CO/C=C\c1ccc(C#N)cc1)NC(C)=O | 36.0 |
| N#CC[C@@H]1C=CCC[C@H]1c1ccc([N+](=O)[O-])cc1 | 80.7 |

## C8H15NO2S (±0.2 kcal/mol)

| isomer | relative enthalpy (kcal/mol) |
| --- | --- |
| C[S@@](=O)[C@@H]1NC(=O)[C@H]1C(C)(C)C | 0.0 |
| C[S@@](=O)[C@H]1NC(=O)[C@@H]1C(C)(C)C | 0.5 |
| C[S@@](=O)[C@@H]1NC(=O)[C@@H]1C(C)(C)C | 4.5 |
| C[S@@](=O)[C@H]1NC(=O)[C@H]1C(C)(C)C | 4.5 |

## C8H10N4O3 (±0.7 kcal/mol)

| isomer | relative enthalpy (kcal/mol) |
| --- | --- |
| COC(=O)c1cc(NC(C)=O)nc(N)n1 | 0.0 |
| COC(=O)c1c(C(N)=O)nnc(C)c1N | 24.5 |
| CCCOC(=O)[C@@H](O)c1nncn1C#N | 61.5 |
| C=CC(=O)c1c(N(C)C)nnn1C(=O)O | 69.5 |
| CC(=O)Nc1ccc([N+](=O)[O-])cc1NN | 98.2 |

## C10H10O (±0.2 kcal/mol)

| isomer | relative enthalpy (kcal/mol) |
| --- | --- |
| CC#C/C=C\Cc1ccco1 | 0.0 |
| CC#C/C=C/Cc1ccco1 | 0.6 |

## C16H22N2O2 (±0.9 kcal/mol)

| isomer | relative enthalpy (kcal/mol) |
| --- | --- |
| C[C@@H](c1cnccn1)[C@]12CCCC[C@H]1C[C@@H](C(=O)O)C2 | 0.0 |
| COC(=O)c1ccc2c(N)n([C@@H](C)CC(C)C)cc2c1 | 7.0 |
| O=[N+]([O-])c1cc(C[C@@H]2CCC[C@@H]3CCCC[C@H]32)ccn1 | 63.7 |